**Calculated bond lengths and angles (isolated molecules, atoms numbered as in the SMILES, hydrogens last)**

C[S@@](=O)C=C=C[C@H]1CO1:

bond    length (Å)
C1-S2   1.799
S2=O3   1.475
S2-C4   1.797
C4=C5   1.303
C5=C6   1.308
C6-C7   1.477
C7-C8   1.463
C8-O9   1.428
O9-C7   1.432
C1-H10  1.087
C1-H11  1.089
C1-H12  1.088
C4-H13  1.083
C6-H14  1.084
C7-H15  1.083
C8-H16  1.083
C8-H17  1.082

angle     value (degrees)
C1-S2-O3  106.8
C1-S2-C4  95.3
O3-S2-C4  107.8
S2-C4-C5  118.8
C4-C5-C6  174.4
C5-C6-C7  122.8
C6-C7-C8  120.2
C6-C7-O9  115.6
C8-C7-O9  59.1
C7-C8-O9  59.4
C8-O9-C7  61.5

CO/C(Cc1ccc(N)cc1)=N/CCO:

bond     length (Å)
C1-O2    1.425
O2-C3    1.350
C3-C4    1.506
C4-C5    1.512
C5:C6    1.395
C6:C7    1.387
C7:C8    1.397
C8-N9    1.397
C8:C10   1.394
C10:C11  1.390
C3=N12   1.267
N12-C13  1.457
C13-C14  1.516
C14-O15  1.413
C11:C5   1.392
C1-H16   1.085
C1-H17   1.088
C1-H18   1.088
C4-H19   1.090
C4-H20   1.090
C6-H21   1.082
C7-H22   1.082
N9-H23   1.006
N9-H24   1.006
C10-H25  1.082
C11-H26  1.083
C13-H27  1.094
C13-H28  1.093
C14-H29  1.095
C14-H30  1.089
O15-H31  0.963

angle       value (degrees)
C1-O2-C3    115.6
O2-C3-C4    111.0
O2-C3-N12   120.9
C4-C3-N12   128.1
C3-C4-C5    112.0
C4-C5-C6    120.9
C4-C5-C11   121.1
C6-C5-C11   118.0
C5-C6-C7    121.1
C6-C7-C8    120.6
C7-C8-N9    120.5
C7-C8-C10   118.6
N9-C8-C10   120.8
C8-C10-C11  120.4

CCc1cnc(Cc2ccccc2)nc1:

bond     length (Å)
C1-C2    1.528
C2-C3    1.500
C3:C4    1.389
C4:N5    1.333
N5:C6    1.336
C6-C7    1.503
C7-C8    1.510
C8:C9    1.395
C9:C10   1.390
C10:C11  1.391
C11:C12  1.390
C12:C13  1.391
C6:N14   1.337
N14:C15  1.332
C15:C3   1.390
C13:C8   1.393
C1-H16   1.089
C1-H17   1.089
C1-H18   1.089
C2-H19   1.091
C2-H20   1.091
C4-H21   1.085
C7-H22   1.088
C7-H23   1.088
C9-H24   1.082
C10-H25  1.081
C11-H26  1.081
C12-H27  1.081
C13-H28  1.082
C15-H29  1.085

angle      value (degrees)
C1-C2-C3   111.8
C2-C3-C4   122.7
C2-C3-C15  122.4
C4-C3-C15  114.9
C3-C4-N5   123.3
C4-N5-C6   116.4
N5-C6-C7   117.2
N5-C6-N14  125.8
C7-C6-N14  117.0
C6-C7-C8   110.2
C7-C8-C9   120.3
C7-C8-C13  120.6
C9-C8-C13  119.0
C8-C9-C10  120.5

COc1ccc([C@@H](C=O)C[C@@H]2CO2)cc1:

bond     length (Å)
C1-O2    1.415
O2-C3    1.358
C3:C4    1.397
C4:C5    1.383
C5:C6    1.400
C6-C7    1.512
C7-C8    1.511
C8=O9    1.207
C7-C10   1.527
C10-C11  1.499
C11-C12  1.460
C12-O13  1.432
C6:C14   1.388
C14:C15  1.395
C15:C3   1.391
O13-C11  1.434
C1-H16   1.091
C1-H17   1.091
C1-H18   1.085
C4-H19   1.080
C5-H20   1.083
C7-H21   1.095
C8-H22   1.105
C10-H23  1.092
C10-H24  1.090
C11-H25  1.085
C12-H26  1.083
C12-H27  1.082
C14-H28  1.082
C15-H29  1.079

angle       value (degrees)
C1-O2-C3    116.9
O2-C3-C4    115.8
O2-C3-C15   124.5
C4-C3-C15   119.8
C3-C4-C5    120.0
C4-C5-C6    121.1
C5-C6-C7    120.4
C5-C6-C14   118.3
C7-C6-C14   121.4
C6-C7-C8    108.7
C6-C7-C10   113.2
C8-C7-C10   111.9
C7-C8-O9    124.5
C7-C10-C11  110.8

COc1ccc([C@@H](C=O)C[C@H]2CO2)cc1:

bond     length (Å)
C1-O2    1.414
O2-C3    1.358
C3:C4    1.391
C4:C5    1.395
C5:C6    1.388
C6-C7    1.512
C7-C8    1.512
C8=O9    1.208
C7-C10   1.528
C10-C11  1.500
C11-C12  1.460
C12-O13  1.431
C6:C14   1.400
C14:C15  1.383
C15:C3   1.397
O13-C11  1.436
C1-H16   1.091
C1-H17   1.084
C1-H18   1.091
C4-H19   1.079
C5-H20   1.082
C7-H21   1.095
C8-H22   1.104
C10-H23  1.091
C10-H24  1.091
C11-H25  1.083
C12-H26  1.083
C12-H27  1.082
C14-H28  1.083
C15-H29  1.080

angle       value (degrees)
C1-O2-C3    116.9
O2-C3-C4    124.5
O2-C3-C15   115.7
C4-C3-C15   119.8
C3-C4-C5    119.4
C4-C5-C6    121.5
C5-C6-C7    121.5
C5-C6-C14   118.2
C7-C6-C14   120.3
C6-C7-C8    107.7
C6-C7-C10   112.8
C8-C7-C10   112.4
C7-C8-O9    124.5
C7-C10-C11  111.8

C=C(C)C(=O)CC(=O)CCO:

bond     length (Å)
C1=C2    1.339
C2-C3    1.498
C2-C4    1.486
C4=O5    1.216
C4-C6    1.525
C6-C7    1.519
C7=O8    1.214
C7-C9    1.507
C9-C10   1.518
C10-O11  1.413
C1-H12   1.081
C1-H13   1.080
C3-H14   1.089
C3-H15   1.089
C3-H16   1.087
C6-H17   1.086
C6-H18   1.088
C9-H19   1.094
C9-H20   1.094
C10-H21  1.093
C10-H22  1.088
O11-H23  0.962

angle       value (degrees)
C1-C2-C3    123.4
C1-C2-C4    121.0
C3-C2-C4    115.6
C2-C4-O5    120.5
C2-C4-C6    119.9
O5-C4-C6    119.6
C4-C6-C7    110.1
C6-C7-O8    121.0
C6-C7-C9    116.5
O8-C7-C9    122.5
C7-C9-C10   112.7
C9-C10-O11  112.1